**Conformers (computed, gas phase, atoms numbered as in the SMILES, hydrogens last, ±0.1 kcal/mol)**

C=Cn1nc(Cc2ccccc2)cc1/N=N/c1ncn[nH]1:

| conformer | shape | relative energy (kcal/mol) |
| --- | --- | --- |
| 1 | C1-C2-N3-N4 -1°; N4-C5-C6-C7 108°; C5-C6-C7-C8 113°; C13-C14-N15-N16 0°; N15-N16-C17-N18 179° | 0.00 |
| 2 | C1-C2-N3-N4 -1°; N4-C5-C6-C7 -125°; C5-C6-C7-C8 70°; C13-C14-N15-N16 1°; N15-N16-C17-N18 180° | 0.02 |
| 3 | C1-C2-N3-N4 1°; N4-C5-C6-C7 123°; C5-C6-C7-C8 105°; C13-C14-N15-N16 -1°; N15-N16-C17-N18 179° | 0.03 |
| 4 | C1-C2-N3-N4 -1°; N4-C5-C6-C7 101°; C5-C6-C7-C8 107°; C13-C14-N15-N16 0°; N15-N16-C17-N18 -180° | 0.05 |
| 5 | C1-C2-N3-N4 -1°; N4-C5-C6-C7 -150°; C5-C6-C7-C8 -104°; C13-C14-N15-N16 0°; N15-N16-C17-N18 -180° | 0.09 |

C=Cn1nc(N)nc1C(=O)O:

| conformer | shape | relative energy (kcal/mol) |
| --- | --- | --- |
| 1 | C1-C2-N3-N4 0°; N4-C5-N6-H15 -23°; N7-C8-C9-O10 -180°; C8-C9-O11-H17 0°; hydrogen bond O11-H···N7 2.08 Å | 0.00 |
| 2 | C1-C2-N3-N4 0°; N4-C5-N6-H15 -25°; N7-C8-C9-O10 180°; C8-C9-O11-H17 -180° | 2.66 |
| 3 | C1-C2-N3-N4 179°; N4-C5-N6-H15 -155°; N7-C8-C9-O10 -179°; C8-C9-O11-H17 0°; hydrogen bond O11-H···N7 1.99 Å | 4.05 |
| 4 | C1-C2-N3-N4 0°; N4-C5-N6-H15 158°; N7-C8-C9-O10 12°; C8-C9-O11-H17 180° | 5.51 |
| 5 | C1-C2-N3-N4 165°; N4-C5-N6-H15 23°; N7-C8-C9-O10 -162°; C8-C9-O11-H17 -178° | 7.57 |

C=Cn1nc(NOC(C)(C)CO)c(Cl)c1C(C)C:

| conformer | shape | relative energy (kcal/mol) |
| --- | --- | --- |
| 1 | C1-C2-N3-N4 -7°; N4-C5-N6-O7 -37°; C5-N6-O7-C8 121°; N6-O7-C8-C9 57°; O7-C8-C11-O12 -60°; hydrogen bond O12-H···N4 1.93 Å | 0.00 |
| 2 | C1-C2-N3-N4 6°; N4-C5-N6-O7 38°; C5-N6-O7-C8 -121°; N6-O7-C8-C9 -176°; O7-C8-C11-O12 59°; hydrogen bond O12-H···N4 1.93 Å | 0.20 |
| 3 | C1-C2-N3-N4 144°; N4-C5-N6-O7 37°; C5-N6-O7-C8 -122°; N6-O7-C8-C9 -177°; O7-C8-C11-O12 61°; hydrogen bond O12-H···N4 1.96 Å | 2.08 |
| 4 | C1-C2-N3-N4 1°; N4-C5-N6-O7 119°; C5-N6-O7-C8 165°; N6-O7-C8-C9 177°; O7-C8-C11-O12 -62° | 4.82 |
| 5 | C1-C2-N3-N4 1°; N4-C5-N6-O7 39°; C5-N6-O7-C8 -120°; N6-O7-C8-C9 -172°; O7-C8-C11-O12 81° | 4.90 |